Calculated bond lengths and angles of CC(=O)CSCCl (gas phase, atoms numbered as in the SMILES, hydrogens last)

bond,length (Å)
C1-C2,1.504
C2=O3,1.213
C2-C4,1.511
C4-S5,1.812
S5-C6,1.785
C6-Cl7,1.787

angle,value (degrees)
C1-C2-O3,122.8
C1-C2-C4,116.9
O3-C2-C4,120.3
C2-C4-S5,108.5
C4-S5-C6,99.2
S5-C6-Cl7,113.7